## Geometry, calculated (gas phase, Å, at the energy minimum)

18
C5H8O4S
C 1.1385 1.1233 0.5404
H -1.4616 -0.3639 1.1692
O 0.5943 0.8235 -0.7277
O 0.7292 -1.3784 -0.2500
H -1.6227 0.1385 2.8748
S -0.1200 1.4807 1.7704
H -0.1024 -2.7510 -2.2661
H -0.7352 -2.0197 -3.8518
O 0.6196 1.8421 2.9433
C -0.3297 -1.8784 -2.8618
C -0.9260 -0.0598 2.0631
H 1.6930 2.0544 0.4543
H -0.3202 0.2426 -2.9311
H 1.7655 0.3185 0.9157
H -0.1904 -0.8030 2.3537
C -0.1088 -0.6580 -2.3749
C 0.4459 -0.4944 -1.0168
O -1.0687 2.3832 1.1952

Structure: C=CC(=O)OCS(C)(=O)=O

16
C5H8O2S
O -0.4921 0.6034 -1.9839
H 2.9779 0.1131 1.3670
C -2.1324 0.6678 -0.2416
S 1.9922 -1.9358 0.5736
H -2.7516 1.8178 -1.8768
H -2.3249 0.2824 0.7486
C 2.3761 -0.6798 1.8059
C -0.8545 0.2804 -0.8804
H 1.4635 -0.2691 2.2284
C 1.1390 -0.9096 -0.6004
H 0.9800 -1.4907 -1.5060
H 1.7219 -0.0236 -0.8449
H -3.9261 1.7530 -0.4385
O -0.1272 -0.4999 -0.0568
C -2.9891 1.4580 -0.8857
H 2.9473 -1.1674 2.5915

Structure: C=CC(=O)OCSC

23
C11H9NO2
C 1.5909 0.2582 -0.0139
H 1.6617 1.3329 0.0733
O -1.4835 0.4793 1.3138
H -4.4555 2.7110 -1.0956
C -3.4383 2.6359 -0.7426
H -0.0914 -2.3632 1.3192
C -1.6524 1.5528 0.5160
C 0.7049 -0.4370 0.8072
C 2.2404 -1.8048 -1.0686
C 2.3610 -0.4198 -0.9485
C 1.3542 -2.5099 -0.2519
C -0.1446 0.2877 1.8108
H -3.7256 0.8539 0.3689
C 3.0329 -2.5096 -2.0351
H 1.2725 -3.5824 -0.3510
C 0.5946 -1.8219 0.6813
H -0.2746 -0.3092 2.7093
H 0.2840 1.2540 2.0640
H -2.7285 3.3941 -1.0418
H 3.0508 0.1136 -1.5858
N 3.6706 -3.0790 -2.8164
O -0.7716 2.3296 0.2422
C -3.0525 1.6337 0.0451

Structure: C=CC(=O)OCc1ccc(C#N)cc1

19
C7H8F2O2
C 0.6697 -0.7340 -3.2960
O 1.4490 -0.1968 -0.3830
H 1.6332 0.9804 -2.4802
H 1.0502 -1.4796 -2.6029
C 0.3358 0.2666 -0.4361
H -1.3548 -0.2172 5.1553
C -0.7092 -0.3064 4.2949
C -0.5981 0.4154 0.6903
H 0.2639 -0.7550 4.4422
H 0.1799 1.3260 -3.4657
H -1.5638 0.8540 0.4842
C 0.6231 0.6638 -2.7278
F 1.4654 -0.7078 -4.3958
O -0.2195 0.7256 -1.5814
H -2.0687 0.5677 2.9495
H 0.7449 -0.4233 2.0469
F -0.5693 -1.1105 -3.6974
C -1.0913 0.1204 3.0849
C -0.2405 0.0108 1.9180

Structure: C=C/C=C/C(=O)OCC(F)F

21
C8H10O3
H -1.5038 1.2133 1.8947
H 4.4851 -2.2187 -0.6341
H 0.6801 -2.6192 -0.0200
H 3.3386 -3.1923 -1.6880
O 3.1062 -1.0835 -1.7889
H -2.9976 2.9984 2.7469
H -2.9820 2.8366 -0.3177
C 1.0051 -1.9928 -0.8492
H 2.5505 -0.8797 0.2475
C -1.7823 1.4828 0.8818
H -1.4775 0.9988 -1.1637
C -1.2454 0.7856 -0.1298
H 0.9536 -2.5399 -1.7865
C -3.2511 3.2488 1.7257
O 0.0733 -0.6669 1.2348
C -0.3054 -0.3154 0.1426
H -3.9487 4.0572 1.5668
C 2.4005 -1.5077 -0.6215
O 0.0889 -0.8998 -1.0056
C 3.5288 -2.2803 -1.1354
C -2.7170 2.5746 0.6996

Structure: C=C/C=C/C(=O)OC[C@H]1CO1

23
C9H12O2
C -0.6304 -0.0177 -0.3835
H -0.7244 -0.5632 -4.5073
C -0.6214 -0.1123 -1.8549
H -1.4814 -2.0118 -1.8533
H 0.4034 0.4015 4.0872
H -0.2196 0.7261 -2.4066
H -1.5859 -2.5858 -5.5744
C 1.1730 0.6696 2.0384
H 2.1126 1.6799 5.2405
O -0.1070 1.1551 0.0193
C 1.2075 0.8610 3.5221
H -0.9627 0.9683 1.8917
H -1.9740 -3.3027 -3.9149
H 1.1242 -0.3936 1.7990
O -1.0458 -0.8636 0.3718
H 2.9536 2.0331 3.6328
C -1.1135 -1.3768 -3.9066
H 2.0742 1.0824 1.5839
H 0.0051 2.4261 1.5749
C -1.5831 -2.4812 -4.5000
C -1.0938 -1.2068 -2.4679
C 2.1375 1.5635 4.1668
C -0.0480 1.3490 1.4410

Structure: C=C/C=C/C(=O)OCCC=C